## Computed vibrations (gas phase, harmonic)

### N#Cc1cc(F)ccn1, C6H3FN2

Harmonic vibrations (cm^-1): 135, 149, 236, 369, 396, 477, 489, 518, 575, 641, 745, 756, 858, 893, 954, 993, 1010, 1099, 1162, 1272, 1304, 1322, 1434, 1507, 1631, 1640, 2291, 3194, 3230, 3231
Zero-point energy: 206.4 kJ/mol
Entropy at 298.15 K (vibrations below 60 cm^-1 counted as 60): 346.6 J/(mol K)
Rotational constants (GHz): 3.536, 1.212, 0.903

### N#Cc1cc(N)ccn1, C6H5N3

Harmonic vibrations (cm^-1): 135, 148, 218, 362, 369, 378, 460, 479, 494, 534, 575, 650, 746, 763, 846, 876, 960, 990, 1004, 1091, 1129, 1188, 1296, 1318, 1364, 1466, 1516, 1618, 1645, 1674, 2287, 3181, 3198, 3200, 3595, 3707
Zero-point energy: 271.9 kJ/mol
Entropy at 298.15 K (vibrations below 60 cm^-1 counted as 60): 354.9 J/(mol K)
Rotational constants (GHz): 3.518, 1.238, 0.916

### N#Cc1cc(O)ccn1, C6H4N2O

Harmonic vibrations (cm^-1): 135, 149, 227, 368, 394, 402, 478, 490, 529, 577, 649, 744, 762, 861, 869, 960, 995, 1007, 1107, 1183, 1196, 1301, 1317, 1361, 1457, 1515, 1637, 1647, 2289, 3192, 3196, 3223, 3831
Zero-point energy: 239.5 kJ/mol
Entropy at 298.15 K (vibrations below 60 cm^-1 counted as 60): 350.5 J/(mol K)
Rotational constants (GHz): 3.559, 1.233, 0.916

### N#Cc1cc([N+](=O)[O-])ccn1, C6H3N3O2

Harmonic vibrations (cm^-1): 46, 127, 131, 179, 258, 365, 382, 447, 460, 524, 575, 578, 699, 744, 755, 809, 884, 918, 930, 1004, 1006, 1103, 1121, 1242, 1269, 1308, 1384, 1419, 1495, 1598, 1620, 1655, 2292, 3200, 3242, 3242
Zero-point energy: 233.3 kJ/mol
Entropy at 298.15 K (vibrations below 60 cm^-1 counted as 60): 387.6 J/(mol K)
Rotational constants (GHz): 2.368, 0.756, 0.573

### N#Cc1ccnc(C2CC2)c1, C9H8N2

Harmonic vibrations (cm^-1): 54, 123, 139, 157, 207, 321, 360, 380, 460, 497, 548, 610, 649, 745, 761, 796, 836, 853, 854, 888, 935, 963, 992, 1006, 1058, 1079, 1092, 1128, 1135, 1171, 1213, 1224, 1247, 1282, 1329, 1377, 1460, 1463, 1502, 1517, 1599, 1646, 2286, 3151, 3152, 3181, 3185, 3207, 3223, 3243, 3255
Zero-point energy: 392.0 kJ/mol
Entropy at 298.15 K (vibrations below 60 cm^-1 counted as 60): 395.8 J/(mol K)
Rotational constants (GHz): 2.877, 0.651, 0.554

### N#Cc1ccnc(CN)c1, C7H7N3

Harmonic vibrations (cm^-1): 61, 121, 134, 178, 240, 255, 381, 437, 454, 463, 554, 581, 616, 741, 745, 845, 860, 912, 934, 988, 1000, 1009, 1087, 1127, 1164, 1182, 1248, 1280, 1298, 1337, 1420, 1435, 1500, 1510, 1601, 1643, 1667, 2286, 3026, 3075, 3183, 3221, 3227, 3516, 3606
Zero-point energy: 347.8 kJ/mol
Entropy at 298.15 K (vibrations below 60 cm^-1 counted as 60): 390.2 J/(mol K)
Rotational constants (GHz): 2.226, 0.976, 0.685